# Computed geometry (gas phase, Å, at the energy minimum)

## Cc1cc2cccc(Cc3ccccc3)c2[nH]1, C16H15N

32
C16H15N
C -2.6030 0.4075 -1.0792
H 2.9631 2.7778 2.4947
H 1.3102 -4.2742 0.7235
C 0.2167 1.3485 1.0739
C 2.7738 0.6771 2.1501
H 2.8875 -2.3661 1.8022
C 0.6837 0.0300 1.1081
H -0.0579 0.9381 -3.9239
C 1.9422 -0.3264 1.6361
H -0.3807 -3.8982 1.0597
C -1.1542 1.6838 0.5504
H 0.7570 3.3500 1.5666
C 1.0747 2.3149 1.5776
C 2.3338 1.9876 2.1100
C 0.9123 -2.1996 0.9056
C 0.5053 -3.5752 0.5120
N 0.0696 -1.1285 0.6883
H 3.7419 0.4327 2.5653
H -2.1407 -0.3290 -4.3564
C -0.7755 0.7898 -3.1292
H 0.3980 1.8440 -1.6728
H -3.3188 0.2587 -0.2799
H -1.9125 1.3047 1.2410
C -2.8596 -0.1158 -2.3450
H -1.2636 2.7699 0.5331
C -0.5217 1.3065 -1.8654
C -1.4355 1.1247 -0.8255
H -0.7669 -1.1614 0.1324
H -3.7709 -0.6692 -2.5243
C -1.9460 0.0755 -3.3733
C 2.0594 -1.7491 1.4978
H 0.2783 -3.6291 -0.5534

Rotational constants (GHz): 0.724, 0.378, 0.286

## C[C@@H](O[N+](=O)[O-])C(=O)O, C3H5NO5

14
C3H5NO5
O -0.1279 -1.9253 -0.5806
H 2.1438 0.7603 0.5836
C 0.2065 -1.1452 0.2640
O -2.8368 0.5496 -1.6157
O -2.3950 -0.1394 0.3996
O -0.7899 0.7154 -0.9049
N -2.1313 0.3302 -0.6784
H 1.3054 2.0722 -0.2612
C 0.0837 0.3642 0.1656
H 1.7719 0.6098 -1.1443
O 0.7863 -1.4868 1.4273
H 0.8642 -2.4493 1.4277
H -0.2981 0.7505 1.1080
C 1.4172 0.9938 -0.1906

Rotational constants (GHz): 2.740, 1.277, 1.059

## O=C(O)Nc1nnc([C@@](O)(C(=O)C2CC2)c2nncs2)[nH]1, C10H10N6O4S

31
C10H10N6O4S
C 1.6332 2.0756 -0.7485
N 1.9275 3.1754 -1.5308
H 0.5032 -1.3738 3.9974
N -3.0368 -0.5924 -1.3890
C 1.5830 3.2804 -2.8404
H -2.5473 -1.5246 3.4397
C -1.0056 -1.2450 -0.7764
N 1.9557 1.9776 0.5121
C -0.4343 -0.9164 3.7227
O 0.9931 2.4385 -3.4786
C -1.5235 -1.8079 3.2545
C 0.3373 -1.2062 -0.0922
S -1.5206 -2.6344 -1.6489
H -1.2718 -0.1072 1.8145
C 0.1800 -1.6658 1.3864
H 1.7182 4.4669 -4.2632
N -1.8766 -0.2811 -0.7310
H -1.3176 -2.8667 3.2168
N 0.9780 0.9819 -1.1935
O 0.8358 -2.6261 1.7303
H -3.8068 -2.2031 -2.4690
H 1.5478 -2.6661 -0.0360
H 2.4128 3.9319 -1.0802
C 0.9089 0.1769 -0.0937
N 1.4845 0.7446 0.9294
O 1.9913 4.4584 -3.3395
H 0.6118 0.8651 -2.1254
C -0.7663 -0.9545 2.2485
O 1.1852 -2.1109 -0.7485
C -2.9879 -1.7859 -1.9056
H -0.6922 -0.0053 4.2382

Rotational constants (GHz): 0.424, 0.203, 0.161

## N#CC[C@@](N)(O)c1ccccc1, C9H10N2O

22
C9H10N2O
C 0.6171 0.3366 1.9163
C -1.7096 1.1748 -2.4156
C -0.3822 1.5357 -2.2121
H -2.2853 1.6437 -3.2010
H 0.0786 2.2857 -2.8391
C 1.3674 -0.2381 3.0313
H 1.0828 1.2691 1.6055
H 1.9469 -1.5421 -0.4679
C -1.5536 -0.3995 -0.5942
O -0.0937 -1.8367 1.1398
H 1.3951 1.1973 -1.0522
C 0.3591 0.9300 -1.2047
H -2.0023 -1.1557 0.0307
H 2.5073 -1.2601 1.0484
C -0.2224 -0.0426 -0.3917
H 0.4115 -2.2397 1.8526
H -0.4038 0.5355 2.2350
H -3.3216 -0.0800 -1.7616
C -2.2912 0.2070 -1.6058
C 0.5869 -0.6569 0.7339
N 1.9406 -0.8822 0.2985
N 1.9724 -0.7817 3.8538

Rotational constants (GHz): 2.372, 0.549, 0.514

## CN(C)c1cccc(OCCO)c1, C10H15NO2

28
C10H15NO2
C -1.8152 2.4342 -1.1816
H 1.4128 -2.0506 2.6919
H -0.2873 1.8545 -3.6456
H -2.4454 1.5837 -1.4692
H -1.2195 0.7131 0.5054
C 0.4257 -0.6126 0.6125
H -2.0500 -2.5038 2.2573
H 1.9037 1.2329 -2.4273
H -2.1962 3.3295 -1.6649
H 2.1988 -1.8471 0.5152
H -0.7167 3.5117 -3.1818
H 3.0936 -0.6355 -1.4326
C -0.4896 -2.8292 3.3309
H 0.9358 2.9577 -2.9918
O -0.1856 -1.2030 1.6807
C -0.2741 0.4553 0.0560
C 0.4482 -2.3328 2.2604
H -1.9008 2.5768 -0.1064
N -0.4296 2.2569 -1.5612
C -0.1056 2.6533 -2.9167
C 0.2417 1.1595 -1.0361
H -0.0559 -3.6993 3.8201
C 1.4725 0.7347 -1.5745
H -0.6300 -2.0450 4.0800
O -1.7277 -3.2377 2.7867
C 2.1482 -0.3292 -1.0063
H 0.6006 -3.1063 1.5038
C 1.6479 -1.0214 0.0950

Rotational constants (GHz): 1.654, 0.376, 0.316

## CCC[P@@H]CCl, C4H10ClP

16
C4H10ClP
H 0.1063 -0.8681 -1.7103
H 2.2903 1.0838 -0.6801
P -1.7269 -0.9057 -0.1746
H -0.2219 0.7644 -1.1324
H -2.5657 -0.3723 -1.1771
C -2.1224 0.3512 1.1111
H -3.1573 0.2209 1.4160
C 2.3408 0.0401 -0.3710
H 3.1383 -0.0550 0.3644
H 0.7695 0.1788 1.0838
H 1.0738 -1.4556 0.5268
C -0.1222 -0.2757 -0.8208
H -1.4878 0.1969 1.9797
H 2.6134 -0.5536 -1.2437
C 1.0042 -0.4163 0.1980
Cl -1.9324 2.0663 0.6301

Rotational constants (GHz): 2.883, 1.308, 1.003